# Heats of reaction (calculated, gas phase, 298.15 K, machine-learned potential, ±3 kJ/mol)

| reaction | type | heat of reaction (kJ/mol) | ΔG (kJ/mol) | log10 K |
| --- | --- | --- | --- | --- |
| C=Cc1oc(Br)cc1N(C)C + bromine, BrBr → CN(C)c1cc(Br)oc1C(Br)CBr | addition of bromine to the C=C bond | -108.3 | -59.3 | 10.4 |
| C=Cc1oc(Br)cc1N(C)C + hydrogen, [H][H] → CCc1oc(Br)cc1N(C)C | hydrogenation of the C=C bond | -113.5 | -79.3 | 13.9 |
| C=Cc1oc(Br)cc1N(C)C + hydrogen chloride, Cl → C=Cc1oc(Cl)cc1N(C)C + hydrogen bromide, Br | exchange of bromine for chlorine | 3.2 | 3.2 | -0.6 |
| C=Cc1oc(Br)cc1N(C)C + chlorine, ClCl → C=Cc1oc(Br)cc1N(C)CCl + hydrogen chloride, Cl | chlorination of a saturated carbon | -140.7 | -138.0 | 24.2 |
| C=Cc1oc(Br)cc1N(C)C + hydrogen bromide, Br → CC(Br)c1oc(Br)cc1N(C)C | addition of hydrogen bromide to the C=C bond | -66.1 | -20.7 | 3.6 |
| C=Cc1oc(Br)cc1N(C)C + water, O → CN(C)c1cc(Br)oc1CCO | addition of water to the C=C bond | -35.5 | 13.9 | -2.4 |
| C=Cc1oc(Br)cc1N(C)C + water, O → CC(O)c1oc(Br)cc1N(C)C | addition of water to the C=C bond | -37.8 | 10.1 | -1.8 |
| C=Cc1oc(Br)cc1N(C)C + 1,3-butadiene, C=CC=C → CN(C)c1cc(Br)oc1C1CC=CCC1 | Diels-Alder reaction with 1,3-butadiene | -152.4 | -91.2 | 16.0 |
| C=Cc1oc(C(N)=O)cc1C(F)(F)F + hydrogen chloride, Cl → CC(Cl)c1oc(C(N)=O)cc1C(F)(F)F | addition of hydrogen chloride to the C=C bond | -49.6 | -4.2 | 0.7 |
| C=Cc1oc(C(N)=O)cc1C(F)(F)F + nitric acid, O[N+](=O)[O-] → C=Cc1oc(C(N)=O)c([N+](=O)[O-])c1C(F)(F)F + water, O | nitration of the aromatic ring with nitric acid | -76.2 | -65.7 | 11.5 |
| C=Cc1oc(C(N)=O)cc1C(F)(F)F + water, O → NC(=O)c1cc(C(F)(F)F)c(CCO)o1 | addition of water to the C=C bond | -27.3 | 20.6 | -3.6 |
| C=Cc1oc(C(N)=O)cc1C(F)(F)F + methane, C → ethylene, C=C + Cc1oc(C(N)=O)cc1C(F)(F)F | exchange of groups with methane | 26.7 | 20.9 | -3.7 |
| C=Cc1oc(C(N)=O)cc1C(F)(F)F + bromine, BrBr → NC(=O)c1cc(C(F)(F)F)c(C(Br)CBr)o1 | addition of bromine to the C=C bond | -99.0 | -49.1 | 8.6 |
| C=Cc1oc(C(N)=O)cc1C(F)(F)F + chlorine, ClCl → C=Cc1oc(C(N)=O)c(Cl)c1C(F)(F)F + hydrogen chloride, Cl | chlorination of the aromatic ring | -94.6 | -91.3 | 16.0 |
| C=Cc1oc(C(N)=O)cc1C(F)(F)F + methane, C → C=Cc1oc(C)cc1C(F)(F)F + formamide, NC=O | exchange of groups with methane | 27.0 | 17.8 | -3.1 |
| C=Cc1oc(C(N)=O)cc1C(F)(F)F + hydrogen bromide, Br → NC(=O)c1cc(C(F)(F)F)c(CCBr)o1 | addition of hydrogen bromide to the C=C bond | -58.9 | -10.8 | 1.9 |
| C=Cc1oc(CN)cc1[N+](=O)[O-] + hydrogen chloride, Cl → CC(Cl)c1oc(CN)cc1[N+](=O)[O-] | addition of hydrogen chloride to the C=C bond | -48.8 | -4.2 | 0.7 |
| C=Cc1oc(CN)cc1[N+](=O)[O-] + chlorine, ClCl → C=Cc1oc(C(N)Cl)cc1[N+](=O)[O-] + hydrogen chloride, Cl | chlorination of a saturated carbon | -118.7 | -115.2 | 20.2 |
| C=Cc1oc(CN)cc1[N+](=O)[O-] + hydrogen chloride, Cl → NCc1cc([N+](=O)[O-])c(CCCl)o1 | addition of hydrogen chloride to the C=C bond | -52.8 | -7.3 | 1.3 |
| C=Cc1oc(CN)cc1[N+](=O)[O-] + hydrogen bromide, Br → CC(Br)c1oc(CN)cc1[N+](=O)[O-] | addition of hydrogen bromide to the C=C bond | -60.0 | -14.7 | 2.6 |
| C=Cc1oc(CN)cc1[N+](=O)[O-] + 3 hydrogen, [H][H] → C=Cc1oc(CN)cc1N + 2 water, O | reduction of the nitro group with hydrogen | -453.5 | -441.3 | 77.3 |
| C=Cc1oc(CN)cc1[N+](=O)[O-] + water, O → CC(O)c1oc(CN)cc1[N+](=O)[O-] | addition of water to the C=C bond | -37.1 | 12.0 | -2.1 |
| C=Cc1oc(CN)cc1[N+](=O)[O-] + methane, C → ethylene, C=C + Cc1oc(CN)cc1[N+](=O)[O-] | exchange of groups with methane | 28.3 | 21.8 | -3.8 |
| C=Cc1oc(CN)cc1[N+](=O)[O-] + hydrogen, [H][H] → CCc1oc(CN)cc1[N+](=O)[O-] | hydrogenation of the C=C bond | -119.1 | -83.8 | 14.7 |
| C=Cc1oc(N)cc1O + nitric acid, O[N+](=O)[O-] → C=Cc1oc(N)c([N+](=O)[O-])c1O + water, O | nitration of the aromatic ring with nitric acid | -160.0 | -150.9 | 26.4 |
| C=Cc1oc(N)cc1O + hydrogen chloride, Cl → CC(Cl)c1oc(N)cc1O | addition of hydrogen chloride to the C=C bond | -50.3 | -5.0 | 0.9 |
| C=Cc1oc(N)cc1O + chlorine, ClCl → C=Cc1oc(N)c(Cl)c1O + hydrogen chloride, Cl | chlorination of the aromatic ring | -115.9 | -114.3 | 20.0 |
| C=Cc1oc(N)cc1O + methane, C → ethylene, C=C + Cc1oc(N)cc1O | exchange of groups with methane | 39.8 | 30.3 | -5.3 |
| C=Cc1oc(N)cc1O + 1,3-butadiene, C=CC=C → Nc1cc(O)c(C2CC=CCC2)o1 | Diels-Alder reaction with 1,3-butadiene | -153.2 | -88.6 | 15.5 |
| C=Cc1oc(N)cc1O + water, O → CC(O)c1oc(N)cc1O | addition of water to the C=C bond | -36.2 | 11.4 | -2.0 |
| C=Cc1oc(N)cc1O + bromine, BrBr → Nc1cc(O)c(C(Br)CBr)o1 | addition of bromine to the C=C bond | -104.9 | -58.0 | 10.2 |
| C=Cc1oc(N)cc1O + hydrogen, [H][H] → CCc1oc(N)cc1O | hydrogenation of the C=C bond | -106.7 | -72.8 | 12.8 |